Computed deprotonation enthalpies (isolated molecules, 298.15 K, ±2 kJ/mol):

**CS(=O)(=O)c1cocc1-c1ccccc1**

{"ion_formed": "[CH2-]S(=O)(=O)c1cocc1-c1ccccc1", "atom": "C", "deprotonation_enthalpy_kj_per_mol": 1509}

**CC(=O)CC(=O)OC(C)C**

{"ion_formed": "CC(=O)[CH-]C(=O)OC(C)C", "atom": "C", "deprotonation_enthalpy_kj_per_mol": 1432}
{"ion_formed": "[CH2-]C(=O)CC(=O)OC(C)C", "atom": "C", "deprotonation_enthalpy_kj_per_mol": 1510}